## Proton affinities (computed, gas phase, 298.15 K, ±1.9 kJ/mol)

### O=CC1CNC(F)C1

{"ion_formed": "O=CC1C[NH2+]C(F)C1", "atom": "N", "proton_affinity_kj_per_mol": 897}

### C=CCC(=O)NCSC

{"ion_formed": "C=CCC(=[OH+])NCSC", "atom": "O", "proton_affinity_kj_per_mol": 897}
{"ion_formed": "C=CCC(=O)NC[SH+]C", "atom": "S", "proton_affinity_kj_per_mol": 852}

### CC#CC#CCC(=O)O

{"ion_formed": "CC#CC#CCC(O)=[OH+]", "atom": "O", "proton_affinity_kj_per_mol": 819}

### CS(=O)C1C=COC1

{"ion_formed": "CS(=[OH+])C1C=COC1", "atom": "O", "proton_affinity_kj_per_mol": 894}

### COCN(C)C

{"ion_formed": "COC[NH+](C)C", "atom": "N", "proton_affinity_kj_per_mol": 945}

### C=CCCC(Cl)SC

{"ion_formed": "C=CCCC(Cl)[SH+]C", "atom": "S", "proton_affinity_kj_per_mol": 825}

### C=CCCS(=O)(=O)C=C

{"ion_formed": "C=CCCS(=O)(=[OH+])C=C", "atom": "O", "proton_affinity_kj_per_mol": 835}